Computed reaction energies (gas phase, 298.15 K, ±0.6 kcal/mol)

reaction: ΔH (kcal/mol) | ΔG (kcal/mol) | log10 K
COCNC(=O)C(N)Br + C (methane) → COCNC(C)=O + NCBr: 4.2 | 0.9 | -0.7
COCNC(=O)C(N)Br + N (ammonia) → COCNC(=O)C(N)N + Br (hydrogen bromide): 2.5 | 3.0 | -2.2